Computed electron affinities of radicals (gas phase, 298.15 K, from a machine-learned potential, ±0.02 eV):

| radical | anion | electron affinity (eV) |
| --- | --- | --- |
| [NH]CNc1nn[nH]n1 | [NH-]CNc1nn[nH]n1 | 1.463 |
| NC[N]c1nn[nH]n1 | NC[N-]c1nn[nH]n1 | 2.212 |
| NCNC1=N[N]N=N1 | NCNc1nn[n-]n1 | 3.289 |